Vibrations, calculated (isolated molecules, harmonic)

O=C(/C=C\[N+](=O)[O-])OCC1CC1, C7H9NO4

Harmonic vibrations (cm^-1): 23, 44, 61, 83, 114, 144, 201, 252, 304, 332, 364, 430, 496, 562, 633, 680, 719, 777, 810, 821, 845, 856, 887, 936, 949, 964, 978, 1017, 1043, 1061, 1087, 1135, 1190, 1203, 1220, 1229, 1272, 1317, 1369, 1391, 1402, 1444, 1478, 1499, 1522, 1595, 1704, 1796, 3079, 3138, 3147, 3160, 3178, 3196, 3236, 3255, 3261
Zero-point energy: 101.3 kcal/mol
Entropy at 298.15 K (vibrations below 60 cm^-1 counted as 60): 452.5 J/(mol K)
Rotational constants (GHz): 1.609, 0.627, 0.517

ClCCSCc1ccccc1, C9H11ClS

Harmonic vibrations (cm^-1): 34, 45, 80, 95, 144, 211, 225, 279, 338, 343, 410, 483, 569, 628, 696, 710, 735, 742, 775, 792, 824, 859, 883, 932, 988, 993, 1007, 1018, 1049, 1066, 1097, 1141, 1172, 1182, 1199, 1228, 1242, 1276, 1305, 1328, 1335, 1362, 1468, 1472, 1489, 1494, 1532, 1632, 1652, 3055, 3066, 3106, 3112, 3121, 3171, 3175, 3176, 3189, 3198, 3210
Zero-point energy: 111.7 kcal/mol
Entropy at 298.15 K (vibrations below 60 cm^-1 counted as 60): 442.7 J/(mol K)
Rotational constants (GHz): 0.943, 0.652, 0.452